## Computed reaction enthalpies from bond strengths (isolated molecules, 298.15 K, bond dissociation enthalpies in kJ/mol, ±2 kJ/mol)

FC(F)(F)CNCCl + C → CNCC(F)(F)F + CCl: ΔH 39.0 kJ/mol
  broken: N-C in FC(F)(F)CNCCl 363.1, C-H in C 438.0
  formed: N-C in CNCC(F)(F)F 347.3, C-H in CCl 414.8